## Enthalpies of isomers (computed, isolated molecules, 298.15 K)

### C16H13N3O4S (±1 kcal/mol)

isomer,ΔH relative to the lowest isomer listed (kcal/mol)
CCc1nc(C(=O)OC)cc2cc(OC(=O)c3csnn3)ccc12,0.0
CS(=O)(=O)[C@@H]1Oc2ccccc2[C@H]1Oc1cnc2ccnnc2c1,37.9

### C8H13NO2 (±0.2 kcal/mol)

isomer,ΔH relative to the lowest isomer listed (kcal/mol)
O=C(O)C[N@@]1C[C@@H]1C1CCC1,0.0
O=C(O)C[N@@]1C[C@H]1C1CCC1,2.2

### C10H11NO2 (±0.2 kcal/mol)

isomer,ΔH relative to the lowest isomer listed (kcal/mol)
CC(=O)O/C=C/C=C/C=C/CC#N,0.0
CC(=O)O/C=C/C=C\C=C\CC#N,0.4
CC(=O)O/C=C/C=C/C=C\CC#N,1.3
CC(=O)O/C=C/C=C\C=C/CC#N,2.7

### C10H17N (±0.2 kcal/mol)

isomer,ΔH relative to the lowest isomer listed (kcal/mol)
C=CC[C@@H]1C=CCC[C@H]1CN,0.0
C=CC[C@@H]1C=CCC[C@@H]1CN,0.6

### C10H15F3 (±0.2 kcal/mol)

isomer,ΔH relative to the lowest isomer listed (kcal/mol)
FC(F)(F)[C@@H]1CC[C@H](C2CCC2)C1,0.0
FC(F)(F)[C@@H]1CC[C@@H](C2CCC2)C1,0.1

### C15H24BClN2O4S (±0.3 kcal/mol)

isomer,ΔH relative to the lowest isomer listed (kcal/mol)
CC(C)[C@@]1([C@@H](C)C#N)S[C@H]2CN(C(=O)OCCl)CC[C@@H]2[C@H]1B(O)O,0.0
CC(C)[C@@]1([C@@H](C)C#N)S[C@@H]2CN(C(=O)OCCl)CC[C@@H]2[C@H]1B(O)O,3.4
CC(C)[C@@]1([C@@H](C)C#N)S[C@H]2CN(C(=O)OCCl)CC[C@@H]2[C@@H]1B(O)O,6.8
CC(C)[C@@]1([C@@H](C)C#N)S[C@@H]2CN(C(=O)OCCl)CC[C@@H]2[C@@H]1B(O)O,8.5

### C13H12OS (±0.7 kcal/mol)

isomer,ΔH relative to the lowest isomer listed (kcal/mol)
CSc1ccc2cccc(C(C)=O)c2c1,0.0
CC(=O)[C@@H](c1ccccc1)c1cccs1,11.4
Sc1cccc(OCc2ccccc2)c1,15.7
O=C[C@@H](Cc1ccccc1)c1cccs1,16.0
CSc1cccc(/C=C/c2ccco2)c1,29.3
C#C/C=C\S[C@@H](C=C)Oc1ccccc1,84.0

### C14H23NO2S (±0.3 kcal/mol)

isomer,ΔH relative to the lowest isomer listed (kcal/mol)
O/N=C/[C@@H]1CCC[C@@]23CCC[C@@H]2OCS[C@H]3CC1,0.0
O/N=C/[C@@H]1CCC[C@]23CCC[C@H]2OCS[C@@H]3CC1,2.1
O/N=C/[C@@H]1CCC[C@]23CCC[C@@H]2OCS[C@@H]3CC1,2.6
O/N=C/[C@@H]1CCC[C@]23CCC[C@@H]2OCS[C@H]3CC1,8.0